Reaction enthalpies from bond strengths (computed, isolated molecules, 298.15 K, bond dissociation enthalpies in kJ/mol, ±2 kJ/mol):

C#CCC1C=COC1 + Cl → C#CC(Cl)C1C=COC1 + [H][H]: ΔH 73.2 kJ/mol
  broken: C-H in C#CCC1C=COC1 376.0, Cl-H in Cl 431.1
  formed: C-Cl in C#CC(Cl)C1C=COC1 298.5, H-H in [H][H] 435.4

C1=COCC1 + O → OC1=CCCO1 + [H][H]: ΔH 51.6 kJ/mol
  broken: C-H in C1=COCC1 486.1, O-H in O 496.4
  formed: C-O in OC1=CCCO1 495.5, H-H in [H][H] 435.4

CC(=O)OC1C=COC1 + [H][H] → CC=O + OC1C=COC1: ΔH 37.2 kJ/mol
  broken: C-O in CC(=O)OC1C=COC1 420.6, H-H in [H][H] 435.4
  formed: C-H in CC=O 372.9, O-H in OC1C=COC1 445.9